Bond strengths (calculated, isolated molecules, 298.15 K, some bonds left out, ±0.02 eV)

c1noc2c1CCCC2:

bond: radicals formed; bond dissociation enthalpy (eV)
C-H: [c]1noc2c1CCCC2 + [H]; 5.034
C-H: [CH]1CCCc2oncc21 + [H]; 3.883
C-H: [CH]1CCc2oncc2C1 + [H]; 4.304
C-H: [CH]1CCc2cnoc2C1 + [H]; 4.306
C-H: [CH]1CCCc2cnoc21 + [H]; 3.760

C=CCCC(=O)C(=O)O:

C-C: [CH]=C + [CH2]CC(=O)C(=O)O; 4.341
C-C: [CH2]C=C + [CH2]C(=O)C(=O)O; 2.941
C-C: [CH2]CC=C + O=[C]C(=O)O; 3.830
C-C: C=CCC[C]=O + O=[C]O; 3.510
C-O: C=CCCC(=O)[C]=O + [OH]; 4.674
C-H: [CH]=CCCC(=O)C(=O)O + [H]; 4.803
C-H: C=[C]CCC(=O)C(=O)O + [H]; 4.688
C-H: C=C[CH]CC(=O)C(=O)O + [H]; 3.701
C-H: C=CC[CH]C(=O)C(=O)O + [H]; 3.897

CNC1(N)CCCC1:

C-N: [CH3] + [NH]C1(N)CCCC1; 3.497
C-N: C[NH] + N[C]1CCCC1; 3.380
C-N: CN[C]1CCCC1 + [NH2]; 3.526
C-H: [CH2]NC1(N)CCCC1 + [H]; 3.981
N-H: C[N]C1(N)CCCC1 + [H]; 4.140
N-H: CNC1([NH])CCCC1 + [H]; 4.342
C-H: CNC1(N)[CH]CCC1 + [H]; 4.255
C-H: CNC1(N)C[CH]CC1 + [H]; 4.190

CC1CC(C(C)C)CO1:

C-C: [CH3] + CC(C)C1C[CH]OC1; 3.726
C-C: CC1C[CH]CO1 + C[CH]C; 3.716
C-C: C[CH]C1COC(C)C1 + [CH3]; 3.835
C-H: [CH2]C1CC(C(C)C)CO1 + [H]; 4.446
C-H: C[C]1CC(C(C)C)CO1 + [H]; 4.012
C-H: CC1[CH]C(C(C)C)CO1 + [H]; 4.272
C-H: CC1C[C](C(C)C)CO1 + [H]; 4.195
C-H: C[C](C)C1COC(C)C1 + [H]; 4.214
C-H: [CH2]C(C)C1COC(C)C1 + [H]; 4.418
C-H: CC1CC(C(C)C)[CH]O1 + [H]; 4.062

SC1CCOCC1:

C-S: [SH] + [CH]1CCOCC1; 3.245
S-H: [S]C1CCOCC1 + [H]; 3.806
C-H: S[C]1CCOCC1 + [H]; 4.049
C-H: SC1[CH]COCC1 + [H]; 4.347
C-H: SC1C[CH]OCC1 + [H]; 4.167

C=CCC(=O)NCBr:

C-C: [CH]=C + [CH2]C(=O)NCBr; 4.121
C-C: [CH2]C=C + O=[C]NCBr; 3.165
C-N: C=CC[C]=O + [NH]CBr; 4.123
C-N: C=CCC([NH])=O + [CH2]Br; 4.133
C-Br: [CH2]NC(=O)CC=C + [Br]; 2.698
C-H: [CH]=CCC(=O)NCBr + [H]; 4.826
C-H: C=[C]CC(=O)NCBr + [H]; 4.692
C-H: C=C[CH]C(=O)NCBr + [H]; 3.474
N-H: C=CCC(=O)[N]CBr + [H]; 4.695
C-H: C=CCC(=O)N[CH]Br + [H]; 4.062

CC(S)CCl:

C-C: [CH3] + S[CH]CCl; 3.623
C-S: C[CH]CCl + [SH]; 3.155
C-C: C[CH]S + [CH2]Cl; 3.592
C-Cl: [CH2]C(C)S + [Cl]; 3.650
C-H: [CH2]C(S)CCl + [H]; 4.390
C-H: C[C](S)CCl + [H]; 3.980
S-H: CC([S])CCl + [H]; 3.811
C-H: CC(S)[CH]Cl + [H]; 4.208

CONc1nc[nH]n1:

C-O: [CH3] + [O]Nc1nc[nH]n1; 2.385
N-O: C[O] + [NH]c1nc[nH]n1; 1.916
C-N: CO[NH] + [c]1nc[nH]n1; 3.919
C-H: [CH2]ONc1nc[nH]n1 + [H]; 4.271
N-H: CO[N]c1nc[nH]n1 + [H]; 3.422
C-H: CONc1n[c][nH]n1 + [H]; 5.126
N-H: CONC1=N[N]C=N1 + [H]; 4.108